**Computed conformers (isolated molecules, atoms numbered as in the SMILES, hydrogens last, ±0.1 kcal/mol)**

**CC(C)(C)[C@@H]1C[C@H](O)[C@@H](F)N1**

| conformer | shape | energy above the lowest (kcal/mol) |
| --- | --- | --- |
| 1 | C1-C2-C5-C6 -64°; C6-C7-O8-H25 -61° | 0.00 |
| 2 | C1-C2-C5-C6 -65°; C6-C7-O8-H25 178° | 2.17 |
| 3 | C1-C2-C5-C6 -66°; C6-C7-O8-H25 63° | 2.68 |
| 4 | C1-C2-C5-C6 -60°; C6-C7-O8-H25 175° | 5.60 |
| 5 | C1-C2-C5-C6 179°; C6-C7-O8-H25 61° | 5.70 |

**CC(C)(C)[C@@H]1C[C@H](O)[C@H](F)N1**

| conformer | shape | energy above the lowest (kcal/mol) |
| --- | --- | --- |
| 1 | C1-C2-C5-C6 -60°; C6-C7-O8-H25 -73° | 0.00 |
| 2 | C1-C2-C5-C6 180°; C6-C7-O8-H25 -78° | 0.20 |
| 3 | C1-C2-C5-C6 -177°; C6-C7-O8-H25 69° | 3.87 |
| 4 | C1-C2-C5-C6 -62°; C6-C7-O8-H25 67° | 4.41 |
| 5 | C1-C2-C5-C6 -63°; C6-C7-O8-H25 -74° | 5.08 |

**O=C(CCl)O/N=C\c1ccc([N+](=O)[O-])cc1**

| conformer | shape | energy above the lowest (kcal/mol) |
| --- | --- | --- |
| 1 | O1-C2-C3-Cl4 1°; O1-C2-O5-N6 179°; C2-O5-N6-C7 179°; N6-C7-C8-C9 0°; C10-C11-N12-O13 -1° | 0.00 |
| 2 | O1-C2-C3-Cl4 133°; O1-C2-O5-N6 1°; C2-O5-N6-C7 -180°; N6-C7-C8-C9 -162°; C10-C11-N12-O13 2° | 0.11 |
| 3 | O1-C2-C3-Cl4 154°; O1-C2-O5-N6 4°; C2-O5-N6-C7 -172°; N6-C7-C8-C9 178°; C10-C11-N12-O13 -180° | 0.20 |
| 4 | O1-C2-C3-Cl4 106°; O1-C2-O5-N6 174°; C2-O5-N6-C7 176°; N6-C7-C8-C9 -1°; C10-C11-N12-O13 0° | 0.38 |

**C[C@@]1(O)NC[C@@](Cl)(OC(F)(F)F)[C@@H]1/N=N/c1ccnnn1**

| conformer | shape | energy above the lowest (kcal/mol) |
| --- | --- | --- |
| 1 | C1-C2-O3-H25 169°; C5-C6-O8-C9 -45°; C6-O8-C9-F10 79°; C6-C13-N14-N15 134°; N14-N15-C16-C17 141° | 0.00 |
| 2 | C1-C2-O3-H25 86°; C5-C6-O8-C9 -47°; C6-O8-C9-F10 -161°; C6-C13-N14-N15 138°; N14-N15-C16-C17 -38° | 0.17 |
| 3 | C1-C2-O3-H25 -79°; C5-C6-O8-C9 -174°; C6-O8-C9-F10 -33°; C6-C13-N14-N15 126°; N14-N15-C16-C17 135° | 0.77 |
| 4 | C1-C2-O3-H25 -85°; C5-C6-O8-C9 -44°; C6-O8-C9-F10 84°; C6-C13-N14-N15 107°; N14-N15-C16-C17 138°; hydrogen bond O3-H···N14 2.15 Å | 1.58 |
| 5 | C1-C2-O3-H25 70°; C5-C6-O8-C9 163°; C6-O8-C9-F10 144°; C6-C13-N14-N15 146°; N14-N15-C16-C17 26° | 1.66 |

**C[C@@]1(O)NC[C@@](Cl)(OC(F)(F)F)[C@H]1/N=N/c1ccnnn1**

| conformer | shape | energy above the lowest (kcal/mol) |
| --- | --- | --- |
| 1 | C1-C2-O3-H25 -29°; C5-C6-O8-C9 -177°; C6-O8-C9-F10 90°; C6-C13-N14-N15 -143°; N14-N15-C16-C17 -41° | 0.00 |
| 2 | C1-C2-O3-H25 -174°; C5-C6-O8-C9 -177°; C6-O8-C9-F10 86°; C6-C13-N14-N15 -135°; N14-N15-C16-C17 144° | 0.28 |
| 3 | C1-C2-O3-H25 -175°; C5-C6-O8-C9 -40°; C6-O8-C9-F10 -165°; C6-C13-N14-N15 -128°; N14-N15-C16-C17 144° | 0.28 |
| 4 | C1-C2-O3-H25 35°; C5-C6-O8-C9 -40°; C6-O8-C9-F10 -47°; C6-C13-N14-N15 -133°; N14-N15-C16-C17 -37° | 0.51 |
| 5 | C1-C2-O3-H25 37°; C5-C6-O8-C9 -40°; C6-O8-C9-F10 -168°; C6-C13-N14-N15 -128°; N14-N15-C16-C17 -135° | 0.83 |

**CC(=O)CC[C@@H](CC=O)C1CC1**

| conformer | shape | energy above the lowest (kcal/mol) |
| --- | --- | --- |
| 1 | C1-C2-C4-C5 168°; C2-C4-C5-C6 -82°; C4-C5-C6-C7 69°; C5-C6-C7-C8 -82°; C6-C7-C8-O9 -8° | 0.00 |
| 2 | C1-C2-C4-C5 167°; C2-C4-C5-C6 -65°; C4-C5-C6-C7 178°; C5-C6-C7-C8 66°; C6-C7-C8-O9 1° | 1.45 |
| 3 | C1-C2-C4-C5 -160°; C2-C4-C5-C6 84°; C4-C5-C6-C7 -180°; C5-C6-C7-C8 -153°; C6-C7-C8-O9 13° | 1.88 |
| 4 | C1-C2-C4-C5 -170°; C2-C4-C5-C6 64°; C4-C5-C6-C7 53°; C5-C6-C7-C8 54°; C6-C7-C8-O9 -111° | 2.07 |
| 5 | C1-C2-C4-C5 177°; C2-C4-C5-C6 86°; C4-C5-C6-C7 -64°; C5-C6-C7-C8 -64°; C6-C7-C8-O9 -22° | 2.24 |